Electron affinities of radicals, computed (isolated molecules, 298.15 K, from a machine-learned potential, ±1.8 kJ/mol)

radical	anion	electron affinity (kJ/mol)
[NH]CC1CC(Cl)CO1	[NH-]CC1CC(Cl)CO1	117.7
[NH]C1COC(F)C1	[NH-]C1COC(F)C1	123.4
[NH]C1COC(N)C1	[NH-]C1COC(N)C1	125.0
[NH]C1CC(N)CO1	[NH-]C1CC(N)CO1	148.2
NCC1C[C](C=O)CO1	NCC1C[C-](C=O)CO1	192.5